# Bond strengths (calculated, isolated molecules, 298.15 K, some bonds left out, from a machine-learned potential, ±2 kJ/mol)

## CC(=O)Oc1nccc(Cc2ccccc2)n1

bond: radicals formed; bond dissociation enthalpy (kJ/mol)
- C-C: [CH3] + O=[C]Oc1nccc(Cc2ccccc2)n1; 391.6
- C-O: C[C]=O + [O]c1nccc(Cc2ccccc2)n1; 362.3
- C-O: CC([O])=O + [c]1nccc(Cc2ccccc2)n1; 424.5
- C-C: CC(=O)Oc1n[c]ccn1 + [CH2]c1ccccc1; 373.4
- C-C: [CH2]c1ccnc(OC(C)=O)n1 + [c]1ccccc1; 391.3
- C-H: [CH2]C(=O)Oc1nccc(Cc2ccccc2)n1 + [H]; 412.8
- C-H: CC(=O)Oc1n[c]cc(Cc2ccccc2)n1 + [H]; 451.5
- C-H: CC(=O)Oc1nc[c]c(Cc2ccccc2)n1 + [H]; 483.3
- C-H: CC(=O)Oc1nccc([CH]c2ccccc2)n1 + [H]; 345.5
- C-H: CC(=O)Oc1nccc(Cc2[c]cccc2)n1 + [H]; 470.6
- C-H: CC(=O)Oc1nccc(Cc2c[c]ccc2)n1 + [H]; 470.8
- C-H: CC(=O)Oc1nccc(Cc2cc[c]cc2)n1 + [H]; 472.2

## OC1CCc2onnc21

- C-H: O[C]1CCc2onnc21 + [H]; 377.3
- C-H: OC1[CH]Cc2onnc21 + [H]; 416.2
- C-H: OC1C[CH]c2onnc21 + [H]; 369.2

## Cc1ccc(Cl)cc1

- C-C: [CH3] + Clc1cc[c]cc1; 434.6
- C-Cl: Cc1cc[c]cc1 + [Cl]; 406.8
- C-H: [CH2]c1ccc(Cl)cc1 + [H]; 373.9
- C-H: Cc1[c]cc(Cl)cc1 + [H]; 471.3
- C-H: Cc1c[c]c(Cl)cc1 + [H]; 478.1